Electron affinities of radicals, computed (isolated molecules, 298.15 K, from a machine-learned potential, ±0.5 kcal/mol)

| radical | anion | electron affinity (kcal/mol) |
| --- | --- | --- |
| C[CH]C(=O)OC(C)CCl | C[CH-]C(=O)OC(C)CCl | 41.8 |
| CCC(C)OC(=O)[CH]C(C)C | CCC(C)OC(=O)[CH-]C(C)C | 38.3 |
| CCC(C)OC(=O)[CH]Cl | CCC(C)OC(=O)[CH-]Cl | 44.6 |